Distorted molecules, calculated positions (Å) and forces (eV/Å, ±0.009). Atoms in the order of the SMILES, hydrogens last

## C#C[C@@H](C=C)S/C=C\[N+](=O)[O-]

Energy above the relaxed shape: 2.88 eV

18
positions, forces
C 2.09 -1.95 -0.81 3.03 -1.54 1.10
C 1.16 -1.38 -1.28 -3.79 2.13 0.43
C -0.18 -0.59 -1.43 2.25 -2.43 0.06
C -1.40 -1.28 -0.89 7.03 -3.80 3.79
C -1.44 -2.27 0.04 4.59 -0.75 -0.80
S 0.00 1.15 -0.99 -0.75 0.93 -6.74
C 0.13 1.09 0.55 -0.59 -9.47 2.56
C 0.32 1.87 1.49 1.38 6.54 6.06
N 0.37 3.32 1.11 -0.36 0.11 -0.12
O 0.21 3.68 -0.10 0.42 -1.09 2.33
O 0.51 4.07 2.07 0.08 0.34 -0.58
H 3.01 -2.42 -0.43 -1.20 0.53 -0.59
H -0.25 -0.60 -2.49 -0.58 0.65 -1.17
H -2.21 -0.89 -1.14 -6.82 3.30 -2.30
H -2.32 -2.71 0.33 -2.14 -0.54 0.63
H -0.48 -2.95 0.42 -2.30 2.33 -1.17
H 0.07 -0.06 0.98 0.17 2.63 -1.01
H 0.47 1.73 2.63 -0.41 0.15 -2.50

Bond to hydrogen, length, relaxed length, force on H away from its neighbour:
C1–H12 1.10 1.06 -1.43
C3–H13 1.06 1.10 1.20
C4–H14 0.93 1.08 7.92
C5–H15 1.03 1.09 2.25
C5–H16 1.24 1.08 -3.43
C7–H17 1.23 1.09 -2.82
C8–H18 1.16 1.08 -2.53

## OC/C=C\C=N\Cc1ccccc1

Energy above the relaxed shape: 0.33 eV

26
positions, forces
O 2.52 1.72 0.11 -1.57 -0.66 -1.09
C 2.75 0.61 -0.77 -0.85 0.49 -1.13
C 2.48 0.91 -2.28 1.46 0.48 1.71
C 1.28 1.16 -2.79 -0.95 -0.44 0.50
C 0.03 1.01 -2.05 -1.34 0.21 0.54
N -0.13 1.20 -0.79 1.46 0.10 -1.18
C -1.41 0.98 -0.20 -0.88 0.14 0.26
C -1.36 -0.17 0.79 -1.26 0.60 -1.84
C -0.40 -0.22 1.75 1.27 -0.32 1.23
C -0.36 -1.29 2.65 -1.08 0.23 -0.41
C -1.35 -2.27 2.63 0.84 0.70 -0.66
C -2.30 -2.21 1.63 -0.66 -0.48 -0.38
C -2.30 -1.19 0.68 -0.12 -0.14 0.87
H 1.53 1.82 -0.01 1.17 0.14 0.44
H 2.09 -0.24 -0.52 0.37 0.17 0.22
H 3.78 0.36 -0.68 0.62 -0.41 0.23
H 3.35 1.05 -2.91 -0.15 -0.18 0.08
H 1.17 1.36 -3.83 -0.03 0.20 -0.74
H -0.87 0.76 -2.67 0.57 0.09 0.31
H -2.17 0.79 -0.99 0.09 -0.09 0.33
H -1.72 1.92 0.31 0.20 -0.56 -0.18
H 0.36 0.56 1.82 -0.14 -0.10 -0.04
H 0.37 -1.30 3.41 0.98 -0.03 0.79
H -1.30 -3.09 3.30 -0.12 -0.32 0.41
H -3.03 -3.02 1.61 -0.04 0.25 -0.24
H -3.09 -1.13 -0.06 0.16 -0.10 -0.05

Bond to hydrogen, length, relaxed length, force on H away from its neighbour:
O1–H14 1.00 0.97 -1.19
C2–H15 1.10 1.09 -0.30
C2–H16 1.06 1.08 0.72
C3–H17 1.08 1.09 -0.19
C4–H18 1.06 1.08 0.76
C5–H19 1.12 1.10 -0.65
C7–H20 1.11 1.09 -0.28
C7–H21 1.11 1.09 -0.61
C9–H22 1.09 1.08 -0.17
C10–H23 1.05 1.08 1.25
C11–H24 1.06 1.08 0.50
C12–H25 1.09 1.08 -0.15
C13–H26 1.08 1.07 -0.09